# Acidities, computed (gas phase, 298.15 K, from a machine-learned potential, ±0.5 kcal/mol)

## CC(CC=O)P(C)C

ion formed: atom; deprotonation enthalpy (kcal/mol)
CC([CH-]C=O)P(C)C: C; 356.4

## CC(=O)COCC(=O)O

CC(=O)COCC(=O)[O-]: O; 332.1
[CH2-]C(=O)COCC(=O)O: C; 339.1
CC(=O)CO[CH-]C(=O)O: C; 359.2